Proton affinities (calculated, isolated molecules, 298.15 K, from a machine-learned potential, ±0.5 kcal/mol):

CC(C)CSCC(N)=O:

{"ion_formed": "CC(C)CSCC(N)=[OH+]", "atom": "O", "proton_affinity_kcal_per_mol": 212.8}
{"ion_formed": "CC(C)C[SH+]CC(N)=O", "atom": "S", "proton_affinity_kcal_per_mol": 206.8}

C#CC1CCCC1O:

{"ion_formed": "C#CC1CCCC1[OH2+]", "atom": "O", "proton_affinity_kcal_per_mol": 194.6}

CC1CCCC1C(=O)O:

{"ion_formed": "CC1CCCC1C(O)=[OH+]", "atom": "O", "proton_affinity_kcal_per_mol": 197.2}